Proton affinities (calculated, isolated molecules, 298.15 K, from a machine-learned potential, ±1.9 kJ/mol)

NCC(O)S:

ion formed: atom | proton affinity (kJ/mol)
- [NH3+]CC(O)S: N | 914.1
- NCC(O)[SH2+]: S | 809.2

O=C(O)C(O)CS:

- OC(=[OH+])C(O)CS: O | 811.7
- O=C(O)C([OH2+])CS: O | 794.5
- O=C(O)C(O)C[SH2+]: S | 792.5
- O=C([OH2+])C(O)CS: O | 726.8

O=C(O)CC(O)CS:

- OC(=[OH+])CC(O)CS: O | 850.9
- O=C(O)CC(O)C[SH2+]: S | 812.2

O=C(O)CC(O)O:

- OC(=[OH+])CC(O)O: O | 835.9
- O=C([OH2+])CC(O)O: O | 764.3

O=C(O)CCC(O)CO:

- O=C(O)CCC([OH2+])CO: O | 890.9
- OCC(O)CCC(O)=[OH+]: O | 886.0

O=CCC(O)C(F)(F)F:

- OC(CC=[OH+])C(F)(F)F: O | 796.4